Calculated electron affinities of radicals (isolated molecules, 298.15 K, from a machine-learned potential, ±1.9 kJ/mol):

radical,anion,electron affinity (kJ/mol)
O=C=CC[CH]C(=O)O,O=C=CC[CH-]C(=O)O,195.5
[O]CCCC=C=O,O=C=CCCC[O-],203.0
O=C=CC[S],O=C=CC[S-],222.4
[O]C(=O)CCC=C=O,O=C=CCCC(=O)[O-],351.7